A distorted molecule: calculated positions (Å) and forces (eV/Å, ±0.009); atoms in the order of the SMILES, hydrogens last

N#C[C@@](N)(CF)CBr

Energy above the relaxed shape: 0.612 eV

atom x y z Fx Fy Fz
N1 -1.129 1.113 2.311 1.058 -1.297 -2.151
C2 -0.651 0.591 1.363 -0.809 1.535 1.735
C3 0.054 -0.006 0.194 -1.133 -1.019 -0.796
N4 0.870 -1.143 0.603 3.064 5.003 -2.208
C5 -0.991 -0.661 -0.747 -0.214 2.734 -1.527
F6 -1.665 -1.599 -0.069 -0.526 -1.096 0.487
C7 0.905 1.035 -0.609 0.112 -1.039 2.142
Br8 -0.088 2.541 -1.290 0.314 -0.394 0.139
H9 0.392 -1.887 0.864 -2.878 -3.905 1.519
H10 1.482 -0.825 1.311 0.772 -0.182 0.875
H11 -1.721 0.145 -1.082 0.769 -1.025 0.342
H12 -0.506 -1.085 -1.666 -0.217 0.201 1.020
H13 1.713 1.344 0.082 -0.522 0.392 -0.531
H14 1.362 0.420 -1.350 0.211 0.090 -1.045